Calculated enthalpies of homolysis (gas phase, 298.15 K, ±0.6 kcal/mol)

CC(C)(C)c1cccc(OCC=O)c1:

| bond | radicals formed | enthalpy of homolysis (kcal/mol) |
| --- | --- | --- |
| C-O | CC(C)(C)c1cccc([O])c1 + [CH2]C=O | 57.1 |
| C-C | [CH3] + C[C](C)c1cccc(OCC=O)c1 | 75.8 |
| C-C | [CH2]Oc1cccc(C(C)(C)C)c1 + [CH]=O | 79.2 |
| C-H | CC(C)(C)c1cccc(O[CH]C=O)c1 + [H] | 84.6 |
| C-H | CC(C)(C)c1cccc(OC[C]=O)c1 + [H] | 90.0 |
| C-C | C[C](C)C + O=CCOc1c[c]ccc1 | 98.7 |
| C-O | CC(C)(C)c1c[c]ccc1 + [O]CC=O | 101.7 |
| C-H | [CH2]C(C)(C)c1cccc(OCC=O)c1 + [H] | 102.5 |
| C-H | CC(C)(C)c1[c]c(OCC=O)ccc1 + [H] | 110.9 |
| C-H | CC(C)(C)c1[c]ccc(OCC=O)c1 + [H] | 112.4 |
| C-H | CC(C)(C)c1c[c]cc(OCC=O)c1 + [H] | 112.4 |
| C-H | CC(C)(C)c1cc[c]c(OCC=O)c1 + [H] | 113.2 |

CC(C)(C)c1cccc(OCCO)c1:

| bond | radicals formed | enthalpy of homolysis (kcal/mol) |
| --- | --- | --- |
| C-O | CC(C)(C)c1cccc([O])c1 + [CH2]CO | 67.9 |
| C-C | [CH3] + C[C](C)c1cccc(OCCO)c1 | 76.3 |
| C-C | [CH2]Oc1cccc(C(C)(C)C)c1 + [CH2]O | 86.1 |
| C-H | CC(C)(C)c1cccc(OC[CH]O)c1 + [H] | 95.8 |
| C-O | [CH2]COc1cccc(C(C)(C)C)c1 + [OH] | 96.0 |
| C-H | CC(C)(C)c1cccc(O[CH]CO)c1 + [H] | 97.1 |
| C-C | C[C](C)C + OCCOc1c[c]ccc1 | 98.4 |
| C-O | CC(C)(C)c1c[c]ccc1 + [O]CCO | 102.1 |
| C-H | [CH2]C(C)(C)c1cccc(OCCO)c1 + [H] | 102.6 |
| O-H | CC(C)(C)c1cccc(OCC[O])c1 + [H] | 107.0 |
| C-H | CC(C)(C)c1[c]c(OCCO)ccc1 + [H] | 111.4 |
| C-H | CC(C)(C)c1c[c]cc(OCCO)c1 + [H] | 112.3 |
| C-H | CC(C)(C)c1[c]ccc(OCCO)c1 + [H] | 112.4 |
| C-H | CC(C)(C)c1cc[c]c(OCCO)c1 + [H] | 113.0 |

CC(C)(C)c1cccc(OCO)c1:

| bond | radicals formed | enthalpy of homolysis (kcal/mol) |
| --- | --- | --- |
| C-O | CC(C)(C)c1cccc([O])c1 + [CH2]O | 69.1 |
| C-C | [CH3] + C[C](C)c1cccc(OCO)c1 | 76.0 |
| C-H | CC(C)(C)c1cccc(O[CH]O)c1 + [H] | 96.6 |
| C-O | [CH2]Oc1cccc(C(C)(C)C)c1 + [OH] | 98.0 |
| C-C | C[C](C)C + OCOc1c[c]ccc1 | 98.3 |
| C-O | CC(C)(C)c1c[c]ccc1 + [O]CO | 99.9 |
| C-H | [CH2]C(C)(C)c1cccc(OCO)c1 + [H] | 102.2 |
| O-H | CC(C)(C)c1cccc(OC[O])c1 + [H] | 105.7 |
| C-H | CC(C)(C)c1[c]c(OCO)ccc1 + [H] | 111.2 |
| C-H | CC(C)(C)c1[c]ccc(OCO)c1 + [H] | 112.2 |
| C-H | CC(C)(C)c1c[c]cc(OCO)c1 + [H] | 112.3 |
| C-H | CC(C)(C)c1cc[c]c(OCO)c1 + [H] | 113.1 |